Computed binding of pairs of molecules (gas phase, best geometry found, against the relaxed molecules far apart, machine-learned potential, ±0.4 kJ/mol):

pair                                  binding energy (kJ/mol)
OC=O with cyclopentadiene, C1=CCC=C1  25